## Calculated reaction enthalpies from bond strengths (gas phase, 298.15 K, bond dissociation enthalpies in kJ/mol, ±1.8 kJ/mol)

CCCCN=[N+]=[N-] + hydrogen, [H][H] -> methyl azide, CN=[N+]=[N-] + propane, CCC; broken C-C in CCCCN=[N+]=[N-] 341, H-H in hydrogen, [H][H] 435; formed C-H in methyl azide, CN=[N+]=[N-] 384, C-H in propane, CCC 424; ΔH 776 - 808 = -32 kJ/mol